Conformers (computed, gas phase, atoms numbered as in the SMILES, hydrogens last, ±0.1 kcal/mol)

C=CCSc1c(/C=N/O)ccc2c(S(N)(=O)=O)cccc12:

{"conformer": "1", "shape": "C1-C2-C3-S4 -107°; C2-C3-S4-C5 66°; C3-S4-C5-C6 -101°; C5-C6-C7-N8 178°; C7-N8-O9-H28 -180°", "energy_above_the_lowest_kcal_per_mol": 0.00}
{"conformer": "2", "shape": "C1-C2-C3-S4 -115°; C2-C3-S4-C5 -67°; C3-S4-C5-C6 -77°; C5-C6-C7-N8 167°; C7-N8-O9-H28 180°", "energy_above_the_lowest_kcal_per_mol": 1.40}
{"conformer": "3", "shape": "C1-C2-C3-S4 -111°; C2-C3-S4-C5 -173°; C3-S4-C5-C6 -91°; C5-C6-C7-N8 175°; C7-N8-O9-H28 180°", "energy_above_the_lowest_kcal_per_mol": 2.00}
{"conformer": "4", "shape": "C1-C2-C3-S4 -113°; C2-C3-S4-C5 -173°; C3-S4-C5-C6 91°; C5-C6-C7-N8 -174°; C7-N8-O9-H28 -180°", "energy_above_the_lowest_kcal_per_mol": 2.02}

C=CCSc1c(/C=N\O)ccc2c(S(N)(=O)=O)cccc12:

{"conformer": "1", "shape": "C1-C2-C3-S4 -108°; C2-C3-S4-C5 57°; C3-S4-C5-C6 66°; C5-C6-C7-N8 -134°; C7-N8-O9-H28 180°", "energy_above_the_lowest_kcal_per_mol": 0.00}
{"conformer": "2", "shape": "C1-C2-C3-S4 -107°; C2-C3-S4-C5 64°; C3-S4-C5-C6 -95°; C5-C6-C7-N8 141°; C7-N8-O9-H28 -179°", "energy_above_the_lowest_kcal_per_mol": 0.78}
{"conformer": "3", "shape": "C1-C2-C3-S4 107°; C2-C3-S4-C5 -64°; C3-S4-C5-C6 96°; C5-C6-C7-N8 -140°; C7-N8-O9-H28 179°", "energy_above_the_lowest_kcal_per_mol": 0.82}
{"conformer": "4", "shape": "C1-C2-C3-S4 -104°; C2-C3-S4-C5 67°; C3-S4-C5-C6 -108°; C5-C6-C7-N8 -141°; C7-N8-O9-H28 177°", "energy_above_the_lowest_kcal_per_mol": 1.13}
{"conformer": "5", "shape": "C1-C2-C3-S4 -106°; C2-C3-S4-C5 63°; C3-S4-C5-C6 -96°; C5-C6-C7-N8 139°; C7-N8-O9-H28 -179°", "energy_above_the_lowest_kcal_per_mol": 1.76}

C=CCSc1c([Si@](C)(CC=O)[C@H](F)OC)nc(Cl)c(C(C)=O)c1N:

{"conformer": "1", "shape": "C1-C2-C3-S4 -109°; C2-C3-S4-C5 46°; C3-S4-C5-C6 -110°; C5-C6-Si7-C8 -53°; C6-Si7-C9-C10 -59°; hydrogen bond N24-H···O22 1.86 Å", "energy_above_the_lowest_kcal_per_mol": 0.00}
{"conformer": "2", "shape": "C1-C2-C3-S4 -113°; C2-C3-S4-C5 65°; C3-S4-C5-C6 -110°; C5-C6-Si7-C8 -146°; C6-Si7-C9-C10 -141°; hydrogen bond N24-H···O22 1.89 Å", "energy_above_the_lowest_kcal_per_mol": 0.34}
{"conformer": "3", "shape": "C1-C2-C3-S4 -107°; C2-C3-S4-C5 -73°; C3-S4-C5-C6 -99°; C5-C6-Si7-C8 -176°; C6-Si7-C9-C10 56°; hydrogen bond N24-H···O22 1.87 Å", "energy_above_the_lowest_kcal_per_mol": 0.99}
{"conformer": "4", "shape": "C1-C2-C3-S4 -118°; C2-C3-S4-C5 -72°; C3-S4-C5-C6 103°; C5-C6-Si7-C8 118°; C6-Si7-C9-C10 -179°; hydrogen bond N24-H···O22 1.85 Å", "energy_above_the_lowest_kcal_per_mol": 1.17}
{"conformer": "5", "shape": "C1-C2-C3-S4 -111°; C2-C3-S4-C5 -173°; C3-S4-C5-C6 -108°; C5-C6-Si7-C8 -176°; C6-Si7-C9-C10 55°; hydrogen bond N24-H···O22 1.90 Å", "energy_above_the_lowest_kcal_per_mol": 3.41}

C=CCSc1cc(/C=C/S(=O)(=O)[C@]2(C)C[C@H](CO)NO2)co1:

{"conformer": "1", "shape": "C1-C2-C3-S4 -116°; C2-C3-S4-C5 -77°; C3-S4-C5-C6 -108°; C6-C7-C8-C9 0°; C8-C9-S10-O11 0°; hydrogen bond N19-H···O12 2.18 Å", "energy_above_the_lowest_kcal_per_mol": 0.00}
{"conformer": "2", "shape": "C1-C2-C3-S4 -117°; C2-C3-S4-C5 -79°; C3-S4-C5-C6 -110°; C6-C7-C8-C9 0°; C8-C9-S10-O11 143°; hydrogen bond N19-H···O12 2.16 Å", "energy_above_the_lowest_kcal_per_mol": 2.02}
{"conformer": "3", "shape": "C1-C2-C3-S4 -110°; C2-C3-S4-C5 63°; C3-S4-C5-C6 -112°; C6-C7-C8-C9 0°; C8-C9-S10-O11 144°", "energy_above_the_lowest_kcal_per_mol": 2.98}
{"conformer": "4", "shape": "C1-C2-C3-S4 114°; C2-C3-S4-C5 -57°; C3-S4-C5-C6 -86°; C6-C7-C8-C9 -170°; C8-C9-S10-O11 -1°", "energy_above_the_lowest_kcal_per_mol": 4.31}
{"conformer": "5", "shape": "C1-C2-C3-S4 111°; C2-C3-S4-C5 171°; C3-S4-C5-C6 4°; C6-C7-C8-C9 172°; C8-C9-S10-O11 -1°", "energy_above_the_lowest_kcal_per_mol": 5.20}

C=CCSc1cc(/C=C\S(=O)(=O)[C@]2(C)C[C@H](CO)NO2)co1:

{"conformer": "1", "shape": "C1-C2-C3-S4 108°; C2-C3-S4-C5 -58°; C3-S4-C5-C6 -67°; C6-C7-C8-C9 21°; C8-C9-S10-O11 45°; hydrogen bond O18-H···O12 2.00 Å; hydrogen bond N19-H···O12 2.19 Å", "energy_above_the_lowest_kcal_per_mol": 0.00}
{"conformer": "2", "shape": "C1-C2-C3-S4 -107°; C2-C3-S4-C5 58°; C3-S4-C5-C6 71°; C6-C7-C8-C9 -2°; C8-C9-S10-O11 162°; hydrogen bond O18-H···O12 2.16 Å", "energy_above_the_lowest_kcal_per_mol": 2.69}
{"conformer": "3", "shape": "C1-C2-C3-S4 111°; C2-C3-S4-C5 168°; C3-S4-C5-C6 114°; C6-C7-C8-C9 -161°; C8-C9-S10-O11 -18°", "energy_above_the_lowest_kcal_per_mol": 4.23}
{"conformer": "4", "shape": "C1-C2-C3-S4 -117°; C2-C3-S4-C5 -71°; C3-S4-C5-C6 -95°; C6-C7-C8-C9 -4°; C8-C9-S10-O11 150°", "energy_above_the_lowest_kcal_per_mol": 4.54}
{"conformer": "5", "shape": "C1-C2-C3-S4 -7°; C2-C3-S4-C5 -71°; C3-S4-C5-C6 123°; C6-C7-C8-C9 -158°; C8-C9-S10-O11 -154°; hydrogen bond O18-H···O11 2.10 Å", "energy_above_the_lowest_kcal_per_mol": 5.76}

C=CCSc1ccnc(CC(=O)[C@H]2[C@H](B(O)O)CCC[C@H]2C=C)n1:

{"conformer": "1", "shape": "C1-C2-C3-S4 -120°; C2-C3-S4-C5 79°; C3-S4-C5-C6 -179°; N8-C9-C10-C11 -120°; C9-C10-C11-O12 -108°; C11 on C13 axial; B15 on C14 axial; C22 on C21 equatorial", "energy_above_the_lowest_kcal_per_mol": 0.00}
{"conformer": "2", "shape": "C1-C2-C3-S4 120°; C2-C3-S4-C5 78°; C3-S4-C5-C6 2°; N8-C9-C10-C11 -79°; C9-C10-C11-O12 -15°; C11 on C13 axial; B15 on C14 axial; C22 on C21 equatorial", "energy_above_the_lowest_kcal_per_mol": 1.44}
{"conformer": "3", "shape": "C1-C2-C3-S4 -113°; C2-C3-S4-C5 -172°; C3-S4-C5-C6 -3°; N8-C9-C10-C11 -90°; C9-C10-C11-O12 -141°; C11 on C13 equatorial; B15 on C14 equatorial; C22 on C21 axial", "energy_above_the_lowest_kcal_per_mol": 2.44}
{"conformer": "4", "shape": "C1-C2-C3-S4 -115°; C2-C3-S4-C5 77°; C3-S4-C5-C6 -167°; N8-C9-C10-C11 -3°; C9-C10-C11-O12 -76°; C11 on C13 axial; B15 on C14 axial; C22 on C21 equatorial", "energy_above_the_lowest_kcal_per_mol": 4.07}
{"conformer": "5", "shape": "C1-C2-C3-S4 118°; C2-C3-S4-C5 78°; C3-S4-C5-C6 2°; N8-C9-C10-C11 98°; C9-C10-C11-O12 -123°", "energy_above_the_lowest_kcal_per_mol": 4.50}